Calculated proton affinities (gas phase, 298.15 K, ±0.5 kcal/mol)

C=CCOCC=CN(C)C

| ion formed | atom | proton affinity (kcal/mol) |
| --- | --- | --- |
| C=CCOCC=C[NH+](C)C | N | 224.5 |

CS(=O)(=O)c1nc(F)c[nH]1

| ion formed | atom | proton affinity (kcal/mol) |
| --- | --- | --- |
| CS(=O)(=O)c1[nH]cc(F)[nH+]1 | N | 208.1 |
| CS(=O)(=[OH+])c1nc(F)c[nH]1 | O | 191.2 |